# Vibrations of C[Si](C)(C)c1cc(N)c(CSC2CCCCCC2)c2[nH]cnc12, C18H29N3SSi (calculated, gas phase, harmonic)

Frequencies (harmonic, cm-1): 17, 23, 33, 43, 57, 85, 92, 116, 131, 160, 160, 167, 174, 177, 182, 185, 189, 206, 219, 237, 241, 258, 265, 278, 286, 309, 324, 331, 363, 378, 415, 441, 477, 489, 509, 533, 542, 572, 608, 638, 641, 667, 681, 689, 707, 708, 718, 739, 756, 770, 770, 776, 798, 828, 836, 850, 861, 866, 867, 871, 879, 881, 895, 918, 926, 953, 978, 1019, 1036, 1040, 1059, 1071, 1075, 1112, 1134, 1145, 1157, 1186, 1204, 1217, 1233, 1235, 1267, 1268, 1278, 1281, 1284, 1289, 1292, 1311, 1314, 1320, 1346, 1354, 1375, 1379, 1382, 1387, 1394, 1401, 1402, 1405, 1418, 1455, 1464, 1464, 1466, 1472, 1472, 1481, 1487, 1490, 1491, 1496, 1502, 1512, 1531, 1554, 1624, 1651, 1670, 3011, 3014, 3019, 3022, 3024, 3025, 3026, 3029, 3033, 3045, 3050, 3060, 3064, 3067, 3073, 3081, 3091, 3105, 3106, 3108, 3109, 3114, 3120, 3122, 3146, 3251, 3548, 3615, 3641
Zero-point energy: 1171.1 kJ/mol
Entropy at 298.15 K (vibrations below 60 cm^-1 counted as 60): 699.0 J/(mol K)
Rotational constants (GHz): 0.319, 0.157, 0.147